Tautomers (calculated, gas phase, 298.15 K, ±2 kJ/mol)

tautomer A: tautomer B | ΔH (A to B) (kJ/mol) | ΔG (A to B) (kJ/mol)
- C=C(O)Oc1ccc(C2CC2)[nH]1: CC(=O)Oc1ccc(C2CC2)[nH]1 | -112 | -115
- C=C(O)Oc1ccc(CO)[nH]1: CC(=O)Oc1ccc(CO)[nH]1 | -113 | -115
- C=C(O)Oc1ccc(Oc2ccccc2)[nH]1: CC(=O)Oc1ccc(Oc2ccccc2)[nH]1 | -117 | -119
- C=C(O)Oc1ccc(S(C)(=O)=O)[nH]1: CC(=O)Oc1ccc(S(C)(=O)=O)[nH]1 | -114 | -115
- C=C(O)C1C=CC(B(O)O)=N1: CC(=O)c1ccc(B(O)O)[nH]1 | -151 | -154
- C=C(O)C1=CCC(B(O)O)=N1: CC(=O)c1ccc(B(O)O)[nH]1 | -130 | -133
- CC(O)=C1C=CC(B(O)O)=N1: CC(=O)c1ccc(B(O)O)[nH]1 | -70 | -73
- C=C(O)c1ccc(B(O)O)[nH]1: CC(=O)c1ccc(B(O)O)[nH]1 | -60 | -62
- CC(=O)C1=CCC(C(C)=O)=N1: CC(=O)c1ccc(C(C)=O)[nH]1 | -93 | -91
- CC(=O)C1=NC(=C(C)O)C=C1: CC(=O)c1ccc(C(C)=O)[nH]1 | -71 | -72
- C=C(O)c1ccc(C(C)=O)[nH]1: CC(=O)c1ccc(C(C)=O)[nH]1 | -56 | -57
- C=C(O)C1=NC(=C(C)O)C=C1: CC(=O)c1ccc(C(C)=O)[nH]1 | -104 | -109